Enthalpies of homolysis, calculated (isolated molecules, 298.15 K, ±0.5 kcal/mol)

**CCCNS(=O)(=O)c1cccc(C=O)c1**

bond  radicals formed                        enthalpy of homolysis (kcal/mol)
N-S   CCC[NH] + O=Cc1cccc([S](=O)=O)c1       74.9
C-S   CCCN[S](=O)=O + O=Cc1c[c]ccc1          84.4
C-C   [CH2]C + [CH2]NS(=O)(=O)c1cccc(C=O)c1  84.9
C-C   [CH3] + [CH2]CNS(=O)(=O)c1cccc(C=O)c1  90.3
C-H   CCCNS(=O)(=O)c1cccc([C]=O)c1 + [H]     91.4
C-N   [CH2]CC + [NH]S(=O)(=O)c1cccc(C=O)c1   92.9
C-H   CC[CH]NS(=O)(=O)c1cccc(C=O)c1 + [H]    94.6
C-C   CCCNS(=O)(=O)c1c[c]ccc1 + [CH]=O       98.6
C-H   C[CH]CNS(=O)(=O)c1cccc(C=O)c1 + [H]    99.2
N-H   CCC[N]S(=O)(=O)c1cccc(C=O)c1 + [H]     100.6
C-H   [CH2]CCNS(=O)(=O)c1cccc(C=O)c1 + [H]   101.7
C-H   CCCNS(=O)(=O)c1c[c]cc(C=O)c1 + [H]     113.3
C-H   CCCNS(=O)(=O)c1cc[c]c(C=O)c1 + [H]     114.1
C-H   CCCNS(=O)(=O)c1[c]ccc(C=O)c1 + [H]     114.4
C-H   CCCNS(=O)(=O)c1[c]c(C=O)ccc1 + [H]     114.9

**O=Cc1cnc(S)nc1**

bond  radicals formed         enthalpy of homolysis (kcal/mol)
C-S   O=Cc1cn[c]nc1 + [SH]    88.4
S-H   O=Cc1cnc([S])nc1 + [H]  89.7
C-H   O=[C]c1cnc(S)nc1 + [H]  91.0
C-C   [CH]=O + Sc1nc[c]cn1    99.8
C-H   O=Cc1[c]nc(S)nc1 + [H]  106.9